One bond to hydrogen stretched or pressed, calculated positions (Å) and forces (eV/Å, ±0.009). Atoms in the order of the SMILES, hydrogens last

| molecule | bond | relaxed length (Å) | length (Å) | force on H, away from its neighbour (eV/Å) | energy above the relaxed shape (eV) |
| --- | --- | --- | --- | --- | --- |
| CO/C(Cc1ccc(F)cc1)=N/CB(O)O | C6–H22 | 1.081 | 0.995 | 3.873 | 0.154 |

# CO/C(Cc1ccc(F)cc1)=N/CB(O)O

atom x y z Fx Fy Fz
C1 2.660 -2.048 0.187 0.030 0.011 0.015
O2 1.247 -2.124 0.022 -0.032 0.001 -0.006
C3 0.672 -1.077 -0.606 -0.012 -0.025 0.013
C4 -0.824 -1.245 -0.652 0.011 -0.020 -0.006
C5 -1.488 -0.606 0.545 -0.004 -0.018 0.129
C6 -2.324 0.496 0.393 0.607 -1.369 3.405
C7 -2.939 1.090 1.493 0.036 -0.069 0.069
C8 -2.700 0.559 2.745 -0.002 0.030 -0.061
F9 -3.289 1.121 3.812 -0.012 0.010 0.036
C10 -1.874 -0.534 2.937 0.018 -0.028 -0.007
C11 -1.270 -1.113 1.828 -0.011 0.010 -0.015
N12 1.368 -0.113 -1.041 0.015 0.020 -0.007
C13 0.698 1.019 -1.688 -0.016 0.016 0.000
B14 1.793 2.041 -2.190 0.020 -0.037 0.024
O15 1.410 3.179 -2.830 0.020 0.028 -0.013
O16 3.107 1.771 -1.977 -0.021 0.044 -0.021
H17 2.938 -2.948 0.727 -0.004 0.017 -0.013
H18 3.155 -2.015 -0.781 0.004 -0.002 0.001
H19 2.932 -1.159 0.754 -0.009 -0.022 -0.005
H20 -1.041 -2.312 -0.678 0.003 0.016 0.003
H21 -1.208 -0.796 -1.565 -0.004 0.003 -0.017
H22 -2.490 0.868 -0.515 -0.644 1.440 -3.537
H23 -3.591 1.943 1.386 -0.004 0.010 -0.007
H24 -1.718 -0.919 3.934 0.004 0.001 -0.003
H25 -0.620 -1.968 1.957 0.013 -0.016 0.012
H26 0.015 1.519 -0.993 0.010 -0.006 -0.004
H27 0.082 0.694 -2.534 0.002 -0.001 -0.002
H28 2.164 3.717 -3.079 -0.018 -0.013 0.003
H29 3.150 0.927 -1.509 0.000 -0.028 0.016